# Reaction energies, calculated (gas phase, 298.15 K, ±0.02 eV)

reaction	type	ΔH (eV)
CSCCCC=O + C → CC=O + CCCSC	exchange of groups with methane	0.145
CSCCCC=O + ClCl → CSCC(Cl)CC=O + Cl	chlorination of a saturated carbon	-1.300
CSCCCC=O + C → C=O + CCCCSC	exchange of groups with methane	0.505
CSCCCC=O + OO → CSCCCC(=O)O + O	oxidation of the C(=O)-H group with hydrogen peroxide	-3.854
CSCCCC=O + ClCl → CSC(Cl)CCC=O + Cl	chlorination of a saturated carbon	-1.321
CSCCCC=O + NO → CSCCCC=NO + O	oxime formation	-0.517
CSCCCC=O + OO → CS(=O)CCCC=O + O	oxidation of the sulfur atom with hydrogen peroxide	-2.296
CSCCCC=O + O → CSCCCC(O)O	hydration of the carbonyl group	-0.291